# Calculated reaction energies (gas phase, 298.15 K, ±0.7 kcal/mol)

| reaction | type | ΔH (kcal/mol) |
| --- | --- | --- |
| COC(C)=O + NCC(=O)NC[SiH3] -> COC(=O)C(N)C(=O)NC[SiH3] + C | reverse of the exchange of groups with methane | -2.9 |
| COC(=O)C(N)C(=O)NC([SiH3])Cl + Cl -> COC(=O)C(N)C(=O)NC[SiH3] + ClCl | reverse of the chlorination of a saturated carbon | 30.7 |